Computed enthalpies of homolysis of COC1CCC1=O (isolated molecules, 298.15 K, some bonds left out, machine-learned potential, ±1.8 kJ/mol)

bond: radicals formed, enthalpy of homolysis (kJ/mol)
- C-H: COC1[CH]CC1=O + [H], 427
- C-H: [CH2]OC1CCC1=O + [H], 407
- C-H: COC1C[CH]C1=O + [H], 392
- C-H: CO[C]1CCC1=O + [H], 336
- C-O: C[O] + O=C1[CH]CC1, 329